Bonds broken and formed, calculated (gas phase, 298.15 K, bond dissociation enthalpies in kJ/mol, ±2 kJ/mol)

CS(=O)(=O)c1ccccc1Cc1ccccc1 + chloromethane, CCl → CCc1ccccc1S(C)(=O)=O + chlorobenzene, Clc1ccccc1: ΔH 5.6 kJ/mol
  broken: C-C in CS(=O)(=O)c1ccccc1Cc1ccccc1 386.6, C-Cl in chloromethane, CCl 349.7
  formed: C-C in CCc1ccccc1S(C)(=O)=O 325.3, C-Cl in chlorobenzene, Clc1ccccc1 405.4

CS(=O)(=O)c1ccccc1F + chloromethane, CCl → Cc1cccc(F)c1S(C)(=O)=O + hydrogen chloride, Cl: ΔH -29.3 kJ/mol
  broken: C-H in CS(=O)(=O)c1ccccc1F 483.3, C-Cl in chloromethane, CCl 349.7
  formed: C-C in Cc1cccc(F)c1S(C)(=O)=O 431.2, H-Cl in hydrogen chloride, Cl 431.1

CS(=O)(=O)c1ccccc1S + ammonia, N → CS(=O)(=O)c1cc(N)ccc1S + hydrogen, [H][H]: ΔH 47.9 kJ/mol
  broken: C-H in CS(=O)(=O)c1ccccc1S 476.2, N-H in ammonia, N 448.6
  formed: C-N in CS(=O)(=O)c1cc(N)ccc1S 441.5, H-H in hydrogen, [H][H] 435.4

CS(=O)(=O)c1ccccc1[N+](=O)[O-] + hydrogen fluoride, F → CS(=O)(=O)c1ccccc1F + O=[NH+][O-]: ΔH 35.0 kJ/mol
  broken: C-N in CS(=O)(=O)c1ccccc1[N+](=O)[O-] 282.4, F-H in hydrogen fluoride, F 570.3
  formed: C-F in CS(=O)(=O)c1ccccc1F 523.2, N-H in O=[NH+][O-] 294.5